**Enthalpies of homolysis (computed, gas phase, 298.15 K, machine-learned potential, ±0.5 kcal/mol)**

CS(=O)(=O)c1nc(C=O)c[nH]1:

| bond | radicals formed | enthalpy of homolysis (kcal/mol) |
| --- | --- | --- |
| C-H | CS(=O)(=O)c1nc(C=O)[c][nH]1 + [H] | 122.2 |
| C-H | [CH2]S(=O)(=O)c1nc(C=O)c[nH]1 + [H] | 104.7 |
| C-C | CS(=O)(=O)c1n[c]c[nH]1 + [CH]=O | 104.4 |
| N-H | CS(=O)(=O)C1=NC(C=O)=C[N]1 + [H] | 103.3 |
| C-H | CS(=O)(=O)c1nc([C]=O)c[nH]1 + [H] | 92.6 |
| C-S | C[S](=O)=O + O=Cc1c[nH][c]n1 | 84.2 |
| C-S | [CH3] + O=Cc1c[nH]c([S](=O)=O)n1 | 74.7 |

CS(=O)(=O)c1nc(CO)c[nH]1:

| bond | radicals formed | enthalpy of homolysis (kcal/mol) |
| --- | --- | --- |
| C-H | CS(=O)(=O)c1nc(CO)[c][nH]1 + [H] | 121.2 |
| C-C | CS(=O)(=O)c1n[c]c[nH]1 + [CH2]O | 106.3 |
| O-H | CS(=O)(=O)c1nc(C[O])c[nH]1 + [H] | 105.5 |
| C-H | [CH2]S(=O)(=O)c1nc(CO)c[nH]1 + [H] | 104.6 |
| N-H | CS(=O)(=O)C1=NC(CO)=C[N]1 + [H] | 99.0 |
| C-S | C[S](=O)=O + OCc1c[nH][c]n1 | 84.8 |
| C-H | CS(=O)(=O)c1nc([CH]O)c[nH]1 + [H] | 83.6 |
| C-O | [CH2]c1c[nH]c(S(C)(=O)=O)n1 + [OH] | 83.5 |
| C-S | [CH3] + O=[S](=O)c1nc(CO)c[nH]1 | 74.2 |

CS(=O)(=O)c1nc(O)c[nH]1:

| bond | radicals formed | enthalpy of homolysis (kcal/mol) |
| --- | --- | --- |
| C-H | CS(=O)(=O)c1nc(O)[c][nH]1 + [H] | 120.8 |
| C-O | CS(=O)(=O)c1n[c]c[nH]1 + [OH] | 115.4 |
| C-H | [CH2]S(=O)(=O)c1nc(O)c[nH]1 + [H] | 105.0 |
| N-H | CS(=O)(=O)C1=NC(O)=C[N]1 + [H] | 89.5 |
| C-S | C[S](=O)=O + Oc1c[nH][c]n1 | 83.6 |
| O-H | CS(=O)(=O)c1nc([O])c[nH]1 + [H] | 82.9 |
| C-S | [CH3] + O=[S](=O)c1nc(O)c[nH]1 | 71.6 |

CS(=O)(=O)c1nc(S)c[nH]1:

| bond | radicals formed | enthalpy of homolysis (kcal/mol) |
| --- | --- | --- |
| C-H | CS(=O)(=O)c1nc(S)[c][nH]1 + [H] | 121.3 |
| C-H | [CH2]S(=O)(=O)c1nc(S)c[nH]1 + [H] | 104.3 |
| N-H | CS(=O)(=O)C1=NC(S)=C[N]1 + [H] | 92.3 |
| C-S | CS(=O)(=O)c1n[c]c[nH]1 + [SH] | 92.1 |
| C-S | C[S](=O)=O + Sc1c[nH][c]n1 | 84.4 |
| S-H | CS(=O)(=O)c1nc([S])c[nH]1 + [H] | 79.0 |
| C-S | [CH3] + O=[S](=O)c1nc(S)c[nH]1 | 74.2 |

CS(=O)(=O)c1nc([N+](=O)[O-])c[nH]1:

| bond | radicals formed | enthalpy of homolysis (kcal/mol) |
| --- | --- | --- |
| C-H | CS(=O)(=O)c1nc([N+](=O)[O-])[c][nH]1 + [H] | 123.4 |
| N-H | CS(=O)(=O)C1=NC([N+](=O)[O-])=C[N]1 + [H] | 105.3 |
| C-H | [CH2]S(=O)(=O)c1nc([N+](=O)[O-])c[nH]1 + [H] | 104.9 |
| C-S | C[S](=O)=O + O=[N+]([O-])c1c[nH][c]n1 | 84.2 |
| C-S | [CH3] + O=[N+]([O-])c1c[nH]c([S](=O)=O)n1 | 75.5 |
| C-N | CS(=O)(=O)c1n[c]c[nH]1 + O=[N+][O-] | 74.2 |

CSc1c[nH]c(Br)n1:

| bond | radicals formed | enthalpy of homolysis (kcal/mol) |
| --- | --- | --- |
| C-H | CSc1[c][nH]c(Br)n1 + [H] | 121.4 |
| C-H | [CH2]Sc1c[nH]c(Br)n1 + [H] | 95.2 |
| C-S | C[S] + Brc1n[c]c[nH]1 | 91.8 |
| C-Br | CSc1c[nH][c]n1 + [Br] | 83.5 |
| N-H | CSC1=C[N]C(Br)=N1 + [H] | 83.1 |
| C-S | [CH3] + [S]c1c[nH]c(Br)n1 | 65.6 |

CSc1c[nH]c(C(C)(C)C)n1:

| bond | radicals formed | enthalpy of homolysis (kcal/mol) |
| --- | --- | --- |
| C-H | CSc1[c][nH]c(C(C)(C)C)n1 + [H] | 121.1 |
| C-C | CSc1c[nH][c]n1 + C[C](C)C | 106.4 |
| C-H | [CH2]C(C)(C)c1nc(SC)c[nH]1 + [H] | 101.9 |
| C-H | [CH2]Sc1c[nH]c(C(C)(C)C)n1 + [H] | 94.7 |
| C-S | C[S] + CC(C)(C)c1n[c]c[nH]1 | 91.8 |
| N-H | CSC1=C[N]C(C(C)(C)C)=N1 + [H] | 84.0 |
| C-C | CSc1c[nH]c([C](C)C)n1 + [CH3] | 75.3 |
| C-S | [CH3] + CC(C)(C)c1nc([S])c[nH]1 | 64.6 |

CSc1c[nH]c(C(N)=O)n1:

| bond | radicals formed | enthalpy of homolysis (kcal/mol) |
| --- | --- | --- |
| C-H | CSc1[c][nH]c(C(N)=O)n1 + [H] | 121.6 |
| N-H | CSc1c[nH]c(C([NH])=O)n1 + [H] | 116.2 |
| C-C | CSc1c[nH][c]n1 + N[C]=O | 111.1 |
| C-N | CSc1c[nH]c([C]=O)n1 + [NH2] | 105.6 |
| C-H | [CH2]Sc1c[nH]c(C(N)=O)n1 + [H] | 94.9 |
| N-H | CSC1=C[N]C(C(N)=O)=N1 + [H] | 92.3 |
| C-S | C[S] + NC(=O)c1n[c]c[nH]1 | 91.3 |
| C-S | [CH3] + NC(=O)c1nc([S])c[nH]1 | 65.5 |